Computed electron affinities of radicals (gas phase, 298.15 K, ±0.5 kcal/mol)

| radical | anion | electron affinity (kcal/mol) |
| --- | --- | --- |
| CC(CF)OC(=O)C[CH]C(=O)O | CC(CF)OC(=O)C[CH-]C(=O)O | 48.0 |
| CC(CF)OC(=O)[CH]CC(=O)O | CC(CF)OC(=O)[CH-]CC(=O)O | 61.5 |
| CC(CF)OC(=O)CCC([O])=O | CC(CF)OC(=O)CCC(=O)[O-] | 85.3 |